Reaction enthalpies from bond strengths (computed, gas phase, 298.15 K, bond dissociation enthalpies in kJ/mol, ±2 kJ/mol)

Cc1nccc(C=O)n1 + ammonia (N) → formamide (NC=O) + Cc1ncccn1: ΔH -28.7 kJ/mol
  broken: C-C in Cc1nccc(C=O)n1 382.6, N-H in ammonia (N) 448.6
  formed: C-N in formamide (NC=O) 416.0, C-H in Cc1ncccn1 443.9

CC(=O)Oc1ccc2ccc(N)cc2n1 + water (O) → methanol (CO) + Nc1ccc2ccc(OC=O)nc2c1: ΔH 88.0 kJ/mol
  broken: C-C in CC(=O)Oc1ccc2ccc(N)cc2n1 383.1, O-H in water (O) 496.4
  formed: C-O in methanol (CO) 384.1, C-H in Nc1ccc2ccc(OC=O)nc2c1 407.4